Acidities of CSc1ccc(C(C)=O)nc1, calculated (isolated molecules, 298.15 K, ±2 kJ/mol)

| ion formed | atom | deprotonation enthalpy (kJ/mol) |
| --- | --- | --- |
| [CH2-]C(=O)c1ccc(SC)cn1 | C | 1508.9 |